# Calculated reaction energies (gas phase, 298.15 K, ±3 kJ/mol)

| reaction | heat of reaction (kJ/mol) |
| --- | --- |
| CSc1ccc(Br)s1 + O[N+](=O)[O-] -> CSc1sc(Br)cc1[N+](=O)[O-] + O | -108 |
| CSc1ccc(Br)s1 + OO -> CS(=O)c1ccc(Br)s1 + O | -203 |
| CSc1ccc(Br)s1 + O[N+](=O)[O-] -> CSc1cc([N+](=O)[O-])c(Br)s1 + O | -102 |
| CSc1ccc(Br)s1 + ClCl -> CSc1cc(Cl)c(Br)s1 + Cl | -113 |